**Electron affinities of radicals (calculated, gas phase, 298.15 K, ±2 kJ/mol)**

radical: anion; electron affinity (kJ/mol)
- [CH2]C(=O)Oc1cncc(OC)c1: [CH2-]C(=O)Oc1cncc(OC)c1; 233.3
- [CH2]S(=O)(=O)c1cncc(-c2ccccc2)c1: [CH2-]S(=O)(=O)c1cncc(-c2ccccc2)c1; 252.6
- [CH2]S(=O)(=O)c1cncc(C(N)=O)c1: [CH2-]S(=O)(=O)c1cncc(C(N)=O)c1; 270.9
- CS(=O)(=O)c1cncc(C([NH])=O)c1: CS(=O)(=O)c1cncc(C([NH-])=O)c1; 355.4